Enthalpies of isomers (calculated, gas phase, 298.15 K)

C10H10F3N5O2 (±0.013 eV):

isomer,ΔH relative to the lowest isomer listed (eV)
O/N=C\N(CCc1ncno1)c1c[nH]cc1C(F)(F)F,0.104
O/N=C/N(CCc1ncno1)c1c[nH]cc1C(F)(F)F,0.000

C13H16FN3O3 (±0.04 eV):

isomer,ΔH relative to the lowest isomer listed (eV)
ON[C@@]1(OCC#Cc2ccnnc2)CCCC[C@@H](F)O1,4.617
NC(=O)n1ccc([C@@](F)(CCO)CCc2cocn2)c1,0.000

C7H12ClNO (±0.009 eV):

isomer,ΔH relative to the lowest isomer listed (eV)
CC(=O)N[C@@H]1CC[C@@H]1CCl,0.040
CC(=O)N[C@@H]1CC[C@H]1CCl,0.000

C14H23N5O4S (±0.04 eV):

isomer,ΔH relative to the lowest isomer listed (eV)
CO[C@@]1(CO[C@@H]2C[C@@H]3S[C@H](C#N)[C@H](NN)[C@@H]32)CN(CN)[C@@H]1C(=O)O,0.455
C[C@@H](COc1cc(CO)[nH]c1S(=O)(=O)c1nn[nH]n1)CC(C)(C)C,0.000

C14H15N5OS (±0.04 eV):

isomer,ΔH relative to the lowest isomer listed (eV)
O=C(c1cccnc1)[C@@H](Cc1nnsn1)[C@]12CC[C@H]1CN2,0.561
COc1cnc2cn(/C(=C\c3nnns3)C(C)C)cc2c1,0.433
N#C[C@@]12CCC[C@H](C=O)[C@@H]1CN(C#Cc1nsc(N)n1)C2,0.000

C13H15NO3 (±0.012 eV):

isomer,ΔH relative to the lowest isomer listed (eV)
CC[C@@H]1C(=O)NC(=O)[C@@H]1c1ccc(OC)cc1,0.049
CC[C@@H]1C(=O)NC(=O)[C@H]1c1ccc(OC)cc1,0.000